## Calculated geometry (gas phase, Å, at the energy minimum)

18
C5H7NO5
O -1.144 1.840 1.282
N 1.198 -0.414 -0.986
C -0.044 -0.606 -3.054
O -0.700 0.806 -1.232
C -0.787 1.280 2.432
H 1.456 -1.387 -1.070
H -0.245 -0.636 3.167
O -1.149 1.723 3.485
H 1.117 0.417 2.749
H 0.707 -1.367 -3.246
H 0.062 0.193 -3.784
C 0.277 -0.651 1.119
H -1.039 -1.032 -3.155
O 1.211 0.008 0.340
O -0.310 -1.620 0.740
H -0.825 1.399 0.470
C 0.074 -0.011 -1.683
C 0.141 0.057 2.427

Structure: CC(=O)NOC(=O)CC(=O)O

22
C7H14O
C -0.194 -1.740 1.950
H -2.405 -0.218 -0.274
C -0.192 -0.375 -0.245
O 1.024 -1.410 2.603
C -0.046 1.090 -2.262
C 1.386 1.550 -0.249
H 0.537 -1.103 -0.591
H -0.750 1.660 -0.323
C 0.041 1.029 -0.742
C -1.589 -0.894 -0.063
H -1.012 0.732 -2.615
H -1.785 -1.931 -0.297
H 0.729 0.466 -2.712
C -0.732 -0.602 1.139
H 1.618 -1.057 1.937
H 0.096 2.109 -2.623
H 2.197 0.934 -0.642
H -0.062 -2.613 1.301
H -0.885 -2.018 2.744
H -0.975 0.291 1.702
H 1.439 1.526 0.840
H 1.559 2.575 -0.576

Structure: CC(C)[C@@H]1C[C@H]1CO

21
C8H11NO
C -0.818 0.269 1.222
H 1.266 -2.988 -0.545
H 0.186 -2.024 -2.475
C 0.509 1.227 -0.539
C -0.002 -1.259 -0.617
C -0.119 0.116 0.024
H 1.060 -2.171 1.010
H 0.908 3.325 -0.374
C -0.902 1.513 1.837
C 0.423 2.471 0.076
H -1.294 -0.592 1.670
C 1.190 -2.016 -0.058
H -0.351 3.587 1.740
N 0.169 -1.109 -2.044
O -1.134 -2.066 -0.276
H -0.601 -0.588 -2.446
H 2.102 -1.452 -0.235
H 1.064 1.109 -1.458
H -1.448 1.617 2.764
H -1.925 -1.588 -0.540
C -0.284 2.619 1.264

Structure: C[C@@](N)(O)c1ccccc1

51
C14H29BrN4O3
H 0.787 0.164 -6.495
H 3.288 -1.561 3.671
H 0.372 -1.615 -2.057
H -0.148 0.529 -3.199
N -2.064 2.884 4.618
H -1.029 -1.163 2.614
H -4.420 0.732 1.493
O 0.112 0.116 -0.988
H 2.933 0.156 3.932
H -0.293 -1.966 -4.455
H -0.595 0.363 -5.416
C -1.293 2.161 3.616
H 2.279 -1.441 -0.773
C -3.365 0.919 1.692
C 2.735 -0.704 3.296
H -0.237 2.215 3.871
H 1.313 -2.489 -3.915
N 2.225 -0.882 -1.612
H -2.673 0.487 -0.314
H 3.243 -0.854 -3.913
H 3.061 -0.478 2.281
C 0.780 -1.844 -4.612
N -3.106 0.594 3.090
H 1.014 -2.182 -5.621
Br 0.689 -1.521 5.126
C -2.497 0.143 0.706
H -3.203 1.989 1.550
C -0.169 -0.530 0.145
C 0.489 0.470 -5.493
C -1.696 0.691 3.475
H 3.004 0.790 -4.523
H -1.410 2.677 2.661
C 1.197 -0.382 -4.447
C -1.016 0.311 1.068
H -1.800 2.568 5.542
C 1.263 -1.001 3.270
C 0.881 -0.653 -1.980
H -1.600 0.234 4.461
C -0.798 -0.099 2.514
O 0.186 -1.664 0.385
H 1.004 -1.886 2.695
H -2.753 -0.920 0.749
H 0.745 1.521 -5.361
H 2.980 -0.583 -5.642
N 0.803 0.190 -3.139
C 2.705 -0.251 -4.640
H 2.716 -0.006 -1.498
O 0.582 0.108 2.840
H -3.042 2.643 4.506
H -0.725 1.354 0.930
H -3.453 -0.333 3.296

Structure: C[C@@H](Br)O[C@@H]1[C@@H](C(=O)O[C@H](N)NC(C)(C)C)CCN[C@@H]1CN